Calculated conformers (gas phase, atoms numbered as in the SMILES, hydrogens last, ±0.004 eV)

**O=C1OC[C@@H](CCl)[C@H]1[SiH3]**

conformer  shape               ΔE (eV)
1          C4-C5-C6-Cl7 -62°   0.000
2          C4-C5-C6-Cl7 -177°  0.015
3          C4-C5-C6-Cl7 54°    0.060

**O=C1OC[C@@H](CCl)[C@@H]1c1ccc([N+](=O)[O-])cc1**

conformer  shape                                                       ΔE (eV)
1          C4-C5-C6-Cl7 62°; C5-C8-C9-C10 -75°; C11-C12-N13-O14 -179°  0.000
2          C4-C5-C6-Cl7 179°; C5-C8-C9-C10 79°; C11-C12-N13-O14 -179°  0.057
3          C4-C5-C6-Cl7 -67°; C5-C8-C9-C10 -96°; C11-C12-N13-O14 1°    0.075
4          C4-C5-C6-Cl7 -67°; C5-C8-C9-C10 167°; C11-C12-N13-O14 179°  0.090
5          C4-C5-C6-Cl7 59°; C5-C8-C9-C10 97°; C11-C12-N13-O14 1°      0.122

**O=C1OC[C@@H](CCl)[C@H]1c1ccc([N+](=O)[O-])cc1**

conformer  shape                                                         ΔE (eV)
1          C4-C5-C6-Cl7 -68°; C5-C8-C9-C10 99°; C11-C12-N13-O14 179°     0.000
2          C4-C5-C6-Cl7 -173°; C5-C8-C9-C10 82°; C11-C12-N13-O14 178°    0.019
3          C4-C5-C6-Cl7 52°; C5-C8-C9-C10 102°; C11-C12-N13-O14 -179°    0.041
4          C4-C5-C6-Cl7 -166°; C5-C8-C9-C10 -86°; C11-C12-N13-O14 -179°  0.090
5          C4-C5-C6-Cl7 47°; C5-C8-C9-C10 86°; C11-C12-N13-O14 178°      0.128

**O=C1OC[C@@H](CF)[C@@H]1Br**

conformer  shape              ΔE (eV)
1          C4-C5-C6-F7 59°    0.000
2          C4-C5-C6-F7 175°   0.002
3          C4-C5-C6-F7 -61°   0.036
4          C4-C5-C6-F7 57°    0.045
5          C4-C5-C6-F7 -178°  0.124

**O=C1OC[C@@H](CF)[C@H]1Br**

conformer  shape              ΔE (eV)
1          C4-C5-C6-F7 -65°   0.000
2          C4-C5-C6-F7 -63°   0.033
3          C4-C5-C6-F7 54°    0.090
4          C4-C5-C6-F7 40°    0.103
5          C4-C5-C6-F7 -164°  0.157

**O=C1OC[C@@H](CF)[C@@H]1CF**

conformer  shape                                ΔE (eV)
1          C4-C5-C6-F7 62°; C5-C8-C9-F10 -49°   0.000
2          C4-C5-C6-F7 -63°; C5-C8-C9-F10 -52°  0.023
3          C4-C5-C6-F7 59°; C5-C8-C9-F10 -51°   0.058
4          C4-C5-C6-F7 59°; C5-C8-C9-F10 161°   0.143
5          C4-C5-C6-F7 58°; C5-C8-C9-F10 -179°  0.216